Computed bond lengths and angles of C[C@@]12CCCC[C@]1(Cl)[C@H](CN)[C@@H]2CN (isolated molecules, atoms numbered as in the SMILES, hydrogens last):

bond: length (Å)
C1-C2: 1.519
C2-C3: 1.531
C3-C4: 1.528
C4-C5: 1.539
C5-C6: 1.532
C6-C7: 1.517
C7-Cl8: 1.804
C7-C9: 1.540
C9-C10: 1.520
C10-N11: 1.457
C9-C12: 1.562
C12-C13: 1.516
C13-N14: 1.466
C7-C2: 1.561
C12-C2: 1.566

angle: value (degrees)
C1-C2-C3: 110.6
C1-C2-C7: 114.4
C1-C2-C12: 110.1
C3-C2-C7: 112.3
C3-C2-C12: 120.0
C7-C2-C12: 87.9
C2-C3-C4: 109.0
C3-C4-C5: 111.1
C4-C5-C6: 111.9
C5-C6-C7: 111.7
C6-C7-Cl8: 107.8
C6-C7-C9: 116.6
C6-C7-C2: 111.1
Cl8-C7-C9: 114.0